**Calculated bonds broken and formed (isolated molecules, 298.15 K, bond dissociation enthalpies in kcal/mol, from a machine-learned potential, ±0.5 kcal/mol)**

CC(CC=O)S(C)(=O)=O + chlorine (ClCl) → hydrogen chloride (Cl) + CS(=O)(=O)C(CCl)CC=O; broken H-C in CC(CC=O)S(C)(=O)=O 101.3, Cl-Cl in chlorine (ClCl) 57.8; formed H-Cl in hydrogen chloride (Cl) 103.0, C-Cl in CS(=O)(=O)C(CCl)CC=O 82.5; ΔH 159.1 - 185.5 = -26.4 kcal/mol

CC(CC=O)[N+](=O)[O-] + water (O) → formic acid (O=CO) + CC(C)[N+](=O)[O-]; broken C-C in CC(CC=O)[N+](=O)[O-] 84.1, O-H in water (O) 118.6; formed C-O in formic acid (O=CO) 109.2, C-H in CC(C)[N+](=O)[O-] 103.1; ΔH 202.7 - 212.3 = -9.6 kcal/mol

CC(CC=O)[Si](C)(C)C + hydrogen bromide (Br) → CC(CBr)[Si](C)(C)C + formaldehyde (C=O); broken C-C in CC(CC=O)[Si](C)(C)C 81.1, Br-H in hydrogen bromide (Br) 87.2; formed C-Br in CC(CBr)[Si](C)(C)C 69.7, C-H in formaldehyde (C=O) 88.1; ΔH 168.3 - 157.8 = 10.5 kcal/mol

CC(CC=O)c1ccc(C(F)(F)F)cc1 + water (O) → Oc1ccc(C(F)(F)F)cc1 + CCCC=O; broken C-C in CC(CC=O)c1ccc(C(F)(F)F)cc1 101.4, O-H in water (O) 118.6; formed C-O in Oc1ccc(C(F)(F)F)cc1 112.3, C-H in CCCC=O 98.8; ΔH 220.0 - 211.1 = 8.9 kcal/mol

CC(CC=O)c1ccccc1 + bromine (BrBr) → O=CCC(Br)c1ccccc1 + bromomethane (CBr); broken C-C in CC(CC=O)c1ccccc1 77.2, Br-Br in bromine (BrBr) 46.0; formed C-Br in O=CCC(Br)c1ccccc1 58.3, C-Br in bromomethane (CBr) 70.2; ΔH 123.2 - 128.5 = -5.3 kcal/mol